Vibrations of CC(=O)Oc1cnccc1C#N, C8H6N2O2, calculated (isolated molecules, harmonic)

Frequencies (harmonic, cm-1): 47, 60, 100, 101, 131, 152, 263, 318, 376, 386, 469, 484, 551, 584, 590, 608, 695, 746, 769, 840, 860, 909, 951, 994, 1028, 1071, 1074, 1176, 1212, 1228, 1244, 1276, 1318, 1410, 1446, 1480, 1487, 1523, 1602, 1640, 1841, 2288, 3067, 3146, 3187, 3190, 3193, 3221
Zero-point energy: 3.492 eV
Entropy at 298.15 K (vibrations below 60 cm^-1 counted as 60): 432.5 J/(mol K)
Rotational constants (GHz): 1.603, 0.803, 0.599